Conformers, computed (gas phase, atoms numbered as in the SMILES, hydrogens last, from a machine-learned potential, ±0.1 kcal/mol)

**CC(=O)c1ncc([C@H](C)P(C)C)cn1**

conformer,shape,relative energy (kcal/mol)
1,C1-C2-C4-N5 180°; C6-C7-C8-C9 -127°; C7-C8-P10-C11 -168°,0.00
2,C1-C2-C4-N5 0°; C6-C7-C8-C9 38°; C7-C8-P10-C11 51°,0.19
3,C1-C2-C4-N5 5°; C6-C7-C8-C9 -154°; C7-C8-P10-C11 172°,1.50

**C/C(=C\c1ccc(C)cc1)C(=O)O**

conformer,shape,relative energy (kcal/mol)
1,C2-C3-C4-C5 148°; C1-C2-C11-O12 1°; C2-C11-O13-H25 -180°,0.00
2,C2-C3-C4-C5 -36°; C1-C2-C11-O12 -177°; C2-C11-O13-H25 179°,0.55
3,C2-C3-C4-C5 146°; C1-C2-C11-O12 -176°; C2-C11-O13-H25 180°,0.57
4,C2-C3-C4-C5 -37°; C1-C2-C11-O12 -24°; C2-C11-O13-H25 -9°,5.49

**CCCC(=O)OC(=O)Cc1ccc(OC)cc1**

conformer,shape,relative energy (kcal/mol)
1,C1-C2-C3-C4 -178°; C2-C3-C4-O5 -95°; C3-C4-O6-C7 -166°; C4-O6-C7-O8 -140°; O6-C7-C9-C10 41°,0.00
2,C1-C2-C3-C4 72°; C2-C3-C4-O5 4°; C3-C4-O6-C7 167°; C4-O6-C7-O8 141°; O6-C7-C9-C10 -42°,0.19
3,C1-C2-C3-C4 -62°; C2-C3-C4-O5 136°; C3-C4-O6-C7 176°; C4-O6-C7-O8 146°; O6-C7-C9-C10 -50°,0.25
4,C1-C2-C3-C4 60°; C2-C3-C4-O5 -108°; C3-C4-O6-C7 177°; C4-O6-C7-O8 -55°; O6-C7-C9-C10 -58°,0.81
5,C1-C2-C3-C4 67°; C2-C3-C4-O5 26°; C3-C4-O6-C7 -41°; C4-O6-C7-O8 -23°; O6-C7-C9-C10 -79°,1.09

**CC[C@H]1C[C@H](C(N)=O)CCO1**

conformer,shape,relative energy (kcal/mol)
1,C1-C2-C3-C4 178°; C4-C5-C6-N7 61°; C5-C6-N7-H21 172°; C2 on C3 equatorial; C6 on C5 axial,0.00
2,C1-C2-C3-C4 177°; C4-C5-C6-N7 176°; C5-C6-N7-H21 -12°; C2 on C3 equatorial; C6 on C5 axial,0.07
3,C1-C2-C3-C4 66°; C4-C5-C6-N7 55°; C5-C6-N7-H21 12°; C2 on C3 equatorial; C6 on C5 axial,0.53
4,C1-C2-C3-C4 64°; C4-C5-C6-N7 176°; C5-C6-N7-H21 -173°; C2 on C3 equatorial; C6 on C5 axial,0.59
5,C1-C2-C3-C4 -60°; C4-C5-C6-N7 55°; C5-C6-N7-H21 171°; C2 on C3 equatorial; C6 on C5 axial,0.87